Conformers, calculated (gas phase, atoms numbered as in the SMILES, hydrogens last, ±0.4 kJ/mol):

**CCC/C=N/CC**

| conformer | shape | ΔE (kJ/mol) |
| --- | --- | --- |
| 1 | C1-C2-C3-C4 -179°; C2-C3-C4-N5 -121°; C4-N5-C6-C7 -122° | 0.00 |
| 2 | C1-C2-C3-C4 65°; C2-C3-C4-N5 -120°; C4-N5-C6-C7 -120° | 0.00 |
| 3 | C1-C2-C3-C4 178°; C2-C3-C4-N5 114°; C4-N5-C6-C7 -121° | 0.05 |
| 4 | C1-C2-C3-C4 -72°; C2-C3-C4-N5 -10°; C4-N5-C6-C7 -120° | 0.17 |
| 5 | C1-C2-C3-C4 65°; C2-C3-C4-N5 108°; C4-N5-C6-C7 -120° | 3.24 |

**CCC/C=N\CC**

| conformer | shape | ΔE (kJ/mol) |
| --- | --- | --- |
| 1 | C1-C2-C3-C4 -68°; C2-C3-C4-N5 113°; C4-N5-C6-C7 93° | 0.00 |
| 2 | C1-C2-C3-C4 -66°; C2-C3-C4-N5 133°; C4-N5-C6-C7 -95° | 0.03 |
| 3 | C1-C2-C3-C4 67°; C2-C3-C4-N5 -115°; C4-N5-C6-C7 179° | 0.56 |
| 4 | C1-C2-C3-C4 177°; C2-C3-C4-N5 98°; C4-N5-C6-C7 96° | 0.61 |
| 5 | C1-C2-C3-C4 178°; C2-C3-C4-N5 102°; C4-N5-C6-C7 -175° | 1.48 |

**C#CCC1=CCC[C@@H]1CC#N**

| conformer | shape | ΔE (kJ/mol) |
| --- | --- | --- |
| 1 | C2-C3-C4-C5 -126°; C7-C8-C9-C10 -62° | 0.00 |
| 2 | C2-C3-C4-C5 -133°; C7-C8-C9-C10 -57° | 2.14 |
| 3 | C2-C3-C4-C5 -3°; C7-C8-C9-C10 -62° | 4.18 |
| 4 | C2-C3-C4-C5 -1°; C7-C8-C9-C10 67° | 4.23 |
| 5 | C2-C3-C4-C5 -127°; C7-C8-C9-C10 66° | 4.67 |

**CC(C)[C@@]12CCC[C@@]1(CO)[C@@H](S)COC2**

| conformer | shape | ΔE (kJ/mol) |
| --- | --- | --- |
| 1 | C1-C2-C4-C5 -44°; C7-C8-C9-O10 65°; C8-C9-O10-H31 177°; C8-C11-S12-H33 -131°; C2 on C4 axial; C5 on C4 equatorial; C7 on C8 equatorial; C9 on C8 axial; S12 on C11 axial | 0.00 |
| 2 | C1-C2-C4-C5 -18°; C7-C8-C9-O10 162°; C8-C9-O10-H31 38°; C8-C11-S12-H33 -160°; hydrogen bond O10-H···O14 1.82 Å | 0.61 |
| 3 | C1-C2-C4-C5 -50°; C7-C8-C9-O10 67°; C8-C9-O10-H31 -70°; C8-C11-S12-H33 87°; C2 on C4 axial; C5 on C4 equatorial; C7 on C8 equatorial; C9 on C8 axial; S12 on C11 axial | 2.97 |
| 4 | C1-C2-C4-C5 -18°; C7-C8-C9-O10 66°; C8-C9-O10-H31 -68°; C8-C11-S12-H33 -162° | 3.73 |
| 5 | C1-C2-C4-C5 -48°; C7-C8-C9-O10 60°; C8-C9-O10-H31 166°; C8-C11-S12-H33 71° | 6.78 |

**CC(C)[C@@]12CCC[C@@]1(CO)[C@H](S)COC2**

| conformer | shape | ΔE (kJ/mol) |
| --- | --- | --- |
| 1 | C1-C2-C4-C5 -153°; C7-C8-C9-O10 39°; C8-C9-O10-H31 57°; C8-C11-S12-H33 -83°; C2 on C4 axial; C5 on C4 equatorial; C7 on C8 equatorial; C9 on C8 axial; S12 on C11 equatorial | 0.00 |
| 2 | C1-C2-C4-C5 81°; C7-C8-C9-O10 43°; C8-C9-O10-H31 81°; C8-C11-S12-H33 -167°; C2 on C4 axial; C5 on C4 equatorial; C7 on C8 equatorial; C9 on C8 axial; S12 on C11 equatorial | 4.23 |
| 3 | C1-C2-C4-C5 58°; C7-C8-C9-O10 53°; C8-C9-O10-H31 -177°; C8-C11-S12-H33 -44°; C2 on C4 axial; C5 on C4 equatorial; C7 on C8 equatorial; C9 on C8 axial; S12 on C11 equatorial | 8.01 |
| 4 | C1-C2-C4-C5 54°; C7-C8-C9-O10 -178°; C8-C9-O10-H31 -177°; C8-C11-S12-H33 -75°; C2 on C4 axial; C5 on C4 equatorial; C7 on C8 equatorial; C9 on C8 axial; S12 on C11 equatorial | 10.00 |
| 5 | C1-C2-C4-C5 68°; C7-C8-C9-O10 -57°; C8-C9-O10-H31 68°; C8-C11-S12-H33 160°; C2 on C4 axial; C5 on C4 equatorial; C7 on C8 equatorial; C9 on C8 axial; S12 on C11 equatorial | 14.15 |

**CP(C)C[P@@H]C(=O)O**

| conformer | shape | ΔE (kJ/mol) |
| --- | --- | --- |
| 1 | C1-P2-C4-P5 72°; P2-C4-P5-C6 -87°; C4-P5-C6-O7 -36°; P5-C6-O8-H18 174° | 0.00 |
| 2 | C1-P2-C4-P5 179°; P2-C4-P5-C6 -69°; C4-P5-C6-O7 -37°; P5-C6-O8-H18 175° | 0.99 |
| 3 | C1-P2-C4-P5 -57°; P2-C4-P5-C6 -80°; C4-P5-C6-O7 -34°; P5-C6-O8-H18 174° | 3.04 |
| 4 | C1-P2-C4-P5 176°; P2-C4-P5-C6 -173°; C4-P5-C6-O7 -31°; P5-C6-O8-H18 176° | 4.68 |
| 5 | C1-P2-C4-P5 73°; P2-C4-P5-C6 -80°; C4-P5-C6-O7 141°; P5-C6-O8-H18 -174° | 5.37 |